# Computed bonds broken and formed (gas phase, 298.15 K, bond dissociation enthalpies in kcal/mol, machine-learned potential, ±0.5 kcal/mol)

CC(C)c1cnco1 + chlorine (ClCl) -> CC(C)Cl + Clc1cnco1; broken C-C in CC(C)c1cnco1 112.2, Cl-Cl in chlorine (ClCl) 57.8; formed C-Cl in CC(C)Cl 85.3, C-Cl in Clc1cnco1 101.3; ΔH 170.0 - 186.6 = -16.6 kcal/mol

COC(=O)c1cnco1 + hydrogen ([H][H]) -> O=C(O)c1cnco1 + methane (C); broken O-C in COC(=O)c1cnco1 89.6, H-H in hydrogen ([H][H]) 104.1; formed O-H in O=C(O)c1cnco1 111.3, C-H in methane (C) 104.7; ΔH 193.7 - 216.0 = -22.3 kcal/mol

CS(=O)(=O)c1cnco1 + ammonia (N) -> CS(N)(=O)=O + c1cocn1; broken S-C in CS(=O)(=O)c1cnco1 85.9, N-H in ammonia (N) 107.2; formed S-N in CS(N)(=O)=O 78.4, C-H in c1cocn1 121.5; ΔH 193.1 - 199.9 = -6.8 kcal/mol

C[Si](C)(C)c1cnco1 + chloromethane (CCl) -> C[Si](C)(C)C + Clc1cnco1; broken Si-C in C[Si](C)(C)c1cnco1 115.6, C-Cl in chloromethane (CCl) 83.6; formed Si-C in C[Si](C)(C)C 93.0, C-Cl in Clc1cnco1 101.3; ΔH 199.2 - 194.3 = 4.9 kcal/mol